# Bond lengths and angles of CCOc1c(C(=O)Nc2ccns2)cc(C(C)=O)c(Br)c1C(C)=O (computed, gas phase, atoms numbered as in the SMILES, hydrogens last)

bond      length (Å)
C1-C2     1.505
C2-O3     1.452
O3-C4     1.375
C4:C5     1.396
C5-C6     1.496
C6=O7     1.220
C6-N8     1.360
N8-C9     1.385
C9:C10    1.374
C10:C11   1.412
C11:N12   1.317
N12:S13   1.647
C5:C14    1.393
C14:C15   1.390
C15-C16   1.503
C16-C17   1.508
C16=O18   1.210
C15:C19   1.402
C19-Br20  1.885
C19:C21   1.390
C21-C22   1.513
C22-C23   1.500
C22=O24   1.209
C21:C4    1.395
S13:C9    1.717

angle      value (degrees)
C1-C2-O3   107.4
C2-O3-C4   112.8
O3-C4-C5   121.8
O3-C4-C21  117.5
C5-C4-C21  120.7
C4-C5-C6   125.7
C4-C5-C14  118.1
C6-C5-C14  116.2
C5-C6-O7   121.7
C5-C6-N8   116.7
O7-C6-N8   121.6
C6-N8-C9   122.6
N8-C9-C10  125.8
N8-C9-S13  124.9